## Hydrogenation of the C=C bond with [H][H] by substituent (computed, isolated molecules, 298.15 K, machine-learned potential, ±0.03 eV)

substituent: molecule; product; reaction enthalpy (eV)
hydroxymethyl: C=CC(C=O)OC(=O)CCO; CCC(C=O)OC(=O)CCO; -1.383
H: C=CC(C=O)OC(C)=O; CCC(C=O)OC(C)=O; -1.391
propargyl: C#CCCC(=O)OC(C=C)C=O; C#CCCC(=O)OC(C=O)CC; -1.401
propynyl: C=CC(C=O)OC(=O)CC#CC; CC#CCC(=O)OC(C=O)CC; -1.391
2-hydroxyethyl: C=CC(C=O)OC(=O)CCCO; CCC(C=O)OC(=O)CCCO; -1.360